Conformers, computed (isolated molecules, atoms numbered as in the SMILES, hydrogens last, machine-learned potential, ±0.1 kcal/mol)

N#CCOc1cccc(Br)c1:

| conformer | shape | energy above the lowest (kcal/mol) |
| --- | --- | --- |
| 1 | C2-C3-O4-C5 -74°; C3-O4-C5-C6 7° | 0.00 |
| 2 | C2-C3-O4-C5 -74°; C3-O4-C5-C6 -174° | 0.06 |
| 3 | C2-C3-O4-C5 180°; C3-O4-C5-C6 -180° | 0.64 |
| 4 | C2-C3-O4-C5 -180°; C3-O4-C5-C6 0° | 0.86 |

N#CCOc1cccc(C(N)=O)c1:

| conformer | shape | energy above the lowest (kcal/mol) |
| --- | --- | --- |
| 1 | C2-C3-O4-C5 69°; C3-O4-C5-C6 176°; C8-C9-C10-N11 155°; C9-C10-N11-H19 -23° | 0.00 |
| 2 | C2-C3-O4-C5 72°; C3-O4-C5-C6 180°; C8-C9-C10-N11 21°; C9-C10-N11-H19 172° | 0.07 |
| 3 | C2-C3-O4-C5 179°; C3-O4-C5-C6 -178°; C8-C9-C10-N11 -18°; C9-C10-N11-H19 -21° | 0.49 |
| 4 | C2-C3-O4-C5 -71°; C3-O4-C5-C6 176°; C8-C9-C10-N11 15°; C9-C10-N11-H19 20° | 0.63 |
| 5 | C2-C3-O4-C5 -75°; C3-O4-C5-C6 6°; C8-C9-C10-N11 158°; C9-C10-N11-H19 -172° | 0.78 |

N#CCOc1cccc(C2CC2)c1:

| conformer | shape | energy above the lowest (kcal/mol) |
| --- | --- | --- |
| 1 | C2-C3-O4-C5 -73°; C3-O4-C5-C6 -173°; C8-C9-C10-C11 148° | 0.00 |
| 2 | C2-C3-O4-C5 74°; C3-O4-C5-C6 -5°; C8-C9-C10-C11 -35° | 0.26 |
| 3 | C2-C3-O4-C5 180°; C3-O4-C5-C6 0°; C8-C9-C10-C11 145° | 0.89 |
| 4 | C2-C3-O4-C5 -73°; C3-O4-C5-C6 -176°; C8-C9-C10-C11 -125° | 1.01 |
| 5 | C2-C3-O4-C5 -74°; C3-O4-C5-C6 -175°; C8-C9-C10-C11 56° | 1.27 |

N#CCOc1cccc(CO)c1:

| conformer | shape | energy above the lowest (kcal/mol) |
| --- | --- | --- |
| 1 | C2-C3-O4-C5 71°; C3-O4-C5-C6 -179°; C8-C9-C10-O11 -127°; C9-C10-O11-H20 58° | 0.00 |
| 2 | C2-C3-O4-C5 -178°; C3-O4-C5-C6 179°; C8-C9-C10-O11 137°; C9-C10-O11-H20 -62° | 0.59 |
| 3 | C2-C3-O4-C5 -74°; C3-O4-C5-C6 5°; C8-C9-C10-O11 -174°; C9-C10-O11-H20 -177° | 0.94 |
| 4 | C2-C3-O4-C5 -179°; C3-O4-C5-C6 179°; C8-C9-C10-O11 -164°; C9-C10-O11-H20 -175° | 1.14 |
| 5 | C2-C3-O4-C5 -73°; C3-O4-C5-C6 3°; C8-C9-C10-O11 -31°; C9-C10-O11-H20 171° | 1.23 |